# Proton affinities, calculated (gas phase, 298.15 K, ±0.6 kcal/mol)

## CC(=O)NC(S(C)(=O)=O)S(=O)(=O)c1ccc(F)cn1

ion formed	atom	proton affinity (kcal/mol)
CC(=O)NC(S(C)(=O)=O)S(=O)(=O)c1ccc(F)c[nH+]1	N	219.6
CC(=[OH+])NC(S(C)(=O)=O)S(=O)(=O)c1ccc(F)cn1	O	213.5

## COC(=O)C1CC(=O)N(NC(C)=O)C1

ion formed	atom	proton affinity (kcal/mol)
COC(=O)C1CC(=O)N(NC(C)=[OH+])C1	O	222.3
COC(=O)C1CC(=[OH+])N(NC(C)=O)C1	O	215.7

## CC(=O)CC(=O)OCC(C)(C)C

ion formed	atom	proton affinity (kcal/mol)
CC(=O)CC(=[OH+])OCC(C)(C)C	O	212.9

## O=C(Br)CCC(=O)C(F)(F)F

ion formed	atom	proton affinity (kcal/mol)
O=C(CCC(=[OH+])Br)C(F)(F)F	O	183.8

## CC(=O)c1cnc(C(F)(F)F)cn1

ion formed	atom	proton affinity (kcal/mol)
CC(=O)c1cnc(C(F)(F)F)c[nH+]1	N	203.8
CC(=O)c1c[nH+]c(C(F)(F)F)cn1	N	200.0
CC(=[OH+])c1cnc(C(F)(F)F)cn1	O	195.3

## C=CCNS(=O)(=O)CN

ion formed	atom	proton affinity (kcal/mol)
C=CCNS(=O)(=O)C[NH3+]	N	211.6
C=CCNS(=O)(=[OH+])CN	O	198.7